Computed reaction enthalpies from bond strengths (gas phase, 298.15 K, bond dissociation enthalpies in kJ/mol, from a machine-learned potential, ±2 kJ/mol):

O=C(OC[N+](=O)[O-])C(O)Cl + methane (C) -> CC(O)C(=O)OC[N+](=O)[O-] + hydrogen chloride (Cl); broken C-Cl in O=C(OC[N+](=O)[O-])C(O)Cl 283.4, C-H in methane (C) 438.0; formed C-C in CC(O)C(=O)OC[N+](=O)[O-] 317.8, Cl-H in hydrogen chloride (Cl) 431.1; ΔH 721.4 - 748.9 = -27.5 kJ/mol

O=C(OC[N+](=O)[O-])C(O)S + hydrogen ([H][H]) -> COC(=O)C(O)S + O=[NH+][O-]; broken C-N in O=C(OC[N+](=O)[O-])C(O)S 242.4, H-H in hydrogen ([H][H]) 435.4; formed C-H in COC(=O)C(O)S 418.9, N-H in O=[NH+][O-] 294.5; ΔH 677.8 - 713.4 = -35.6 kJ/mol